Computed positions (Å), relaxed molecules. Atoms in no particular order

{"atoms": ["H", "H", "C", "H", "C", "C", "C", "H", "H", "O", "H", "C", "C", "H", "F"],
 "positions": [[0.463, 3.573, 0.231], [-1.094, -2.981, 0.384], [0.302, -1.449, 0.903], [-0.298, 3.966, -1.407], [-0.079, -0.403, -0.08], [0.133, 0.908, 0.08], [-0.241, 1.921, -0.881], [0.62, 1.193, 1.002], [-0.72, 1.591, -1.793], [0.849, -1.138, 1.94], [0.311, -3.523, 1.341], [-0.013, 3.226, -0.675], [-0.022, -2.87, 0.541], [0.467, -3.14, -0.394], [-0.679, -0.873, -1.193]]}

Bonds of each atom but hydrogen, with their lengths:
C3: C5 1.485, O10 1.213, C13 1.502
C5: C3 1.485, C6 1.338, F15 1.349
C6: C5 1.338, C7 1.446, H8 1.081
C7: C6 1.446, H9 1.082, C12 1.341
O10: C3 1.213
C12: H1 1.081, H4 1.079, C7 1.341
C13: H2 1.089, C3 1.502, H11 1.085, H14 1.089
F15: C5 1.349

Double bonds: C3=O10, C5=C6, C7=C12

C6=C5 Z: C7 and F15 on the same side

SMILES: C=C/C=C(\F)C(C)=O

Atoms in the order of the SMILES: C12, C7, C6, C5, F15, C3, C13, O10

---

{"atoms": ["O", "C", "O", "C", "O", "H", "H", "C", "C", "C", "H", "H", "H", "B", "O", "C", "H", "C", "H", "H", "H"],
 "positions": [[3.421, 0.523, 0.655], [-1.105, 0.498, 0.228], [1.77, -1.527, 0.205], [-3.406, 0.079, 0.878], [3.204, 2.711, -0.128], [2.939, -0.317, 0.689], [-0.999, -1.805, -1.475], [0.172, 0.192, -0.1], [1.094, 1.372, -0.297], [-0.16, -2.234, -0.937], [-2.013, -1.461, 0.618], [-0.525, -2.962, -0.214], [0.495, -2.763, -1.626], [2.676, 1.489, 0.103], [0.594, 2.402, -0.738], [0.674, -1.201, -0.22], [-1.334, 1.557, 0.282], [-2.189, -0.396, 0.58], [-3.608, 1.142, 0.861], [-4.219, -0.581, 1.141], [2.524, 3.281, -0.504]]}

Bonds of each atom but hydrogen, with their lengths:
O1: H6 0.969, B14 1.339
C2: C8 1.353, H17 1.085, C18 1.449
O3: C16 1.220
C4: C18 1.340, H19 1.082, H20 1.080
O5: B14 1.351, H21 0.964
C8: C2 1.353, C9 1.510, C16 1.486
C9: C8 1.510, B14 1.636, O15 1.227
C10: H7 1.085, H12 1.089, H13 1.088, C16 1.509
B14: O1 1.339, O5 1.351, C9 1.636
O15: C9 1.227
C16: O3 1.220, C8 1.486, C10 1.509
C18: C2 1.449, C4 1.340, H11 1.080

Double bonds: C2=C8, O3=C16, C4=C18, C9=O15

C2=C8 Z: C18 and C16 on the same side

SMILES: C=C/C=C(\C(C)=O)C(=O)B(O)O

Atoms in the order of the SMILES: C4, C18, C2, C8, C16, C10, O3, C9, O15, B14, O1, O5

---

{"atoms": ["C", "H", "O", "C", "C", "H", "O", "H", "O", "C", "H", "C", "H", "H", "H", "H", "H", "C", "H", "C"],
 "positions": [[0.9, -2.542, 2.315], [0.933, -0.244, -2.291], [0.749, 0.337, -3.033], [-1.041, 0.947, 0.909], [-0.184, 1.882, -1.378], [1.066, -1.908, 3.188], [1.166, -1.819, 1.121], [0.773, 2.405, -1.411], [0.633, -0.065, -0.163], [0.379, -0.754, 0.968], [-1.28, 0.53, -2.649], [-0.629, -0.196, 1.683], [1.591, -3.377, 2.325], [-0.48, 1.849, -3.509], [-0.127, -2.907, 2.319], [-1.029, -0.541, 2.619], [-1.825, 1.644, 1.151], [-0.258, 0.994, -0.191], [-0.971, 2.63, -1.273], [-0.369, 1.133, -2.697]]}

Bonds of each atom but hydrogen, with their lengths:
C1: H6 1.092, O7 1.421, H13 1.084, H15 1.090
O3: H2 0.960, C20 1.413
C4: C12 1.441, H17 1.077, C18 1.351
C5: H8 1.091, C18 1.484, H19 1.091, C20 1.528
O7: C1 1.421, C10 1.333
O9: C10 1.348, C18 1.384
C10: O7 1.333, O9 1.348, C12 1.356
C12: C4 1.441, C10 1.356, H16 1.075
C18: C4 1.351, C5 1.484, O9 1.384
C20: O3 1.413, C5 1.528, H11 1.094, H14 1.088

Aromatic bonds: C4:C12, C4:C18, O9:C10, O9:C18, C10:C12

SMILES: COc1ccc(CCO)o1

Atoms in the order of the SMILES: C1, O7, C10, C12, C4, C18, C5, C20, O3, O9

---

{"atoms": ["H", "H", "H", "H", "H", "H", "C", "C", "Cl", "H", "C", "C", "H", "C", "H", "H", "H", "C", "C", "H", "C", "H"],
 "positions": [[1.889, 0.86, 2.152], [2.304, 0.697, -0.891], [-1.692, -0.515, -2.5], [-0.317, 1.388, 1.321], [0.58, -0.917, -0.504], [-1.585, 0.549, 2.204], [-0.755, 0.407, 1.508], [0.269, -0.484, 2.139], [-1.303, -2.711, -1.775], [-0.471, 1.725, -1.679], [-1.312, -0.18, 0.209], [1.528, -0.131, 2.393], [1.874, 2.355, -1.585], [-0.81, -1.025, -2.119], [-1.75, -1.159, 0.411], [2.224, -0.818, 2.852], [-0.057, -1.491, 2.386], [1.549, 1.377, -1.262], [0.267, 1.017, -1.311], [-2.12, 0.459, -0.162], [-0.255, -0.324, -0.886], [-0.061, -1.081, -2.902]]}

Bonds of each atom but hydrogen, with their lengths:
C7: H4 1.090, H6 1.092, C8 1.497, C11 1.530
C8: C7 1.497, C12 1.332, H17 1.087
Cl9: C14 1.790
C11: C7 1.530, H15 1.091, H20 1.095, C21 1.529
C12: H1 1.082, C8 1.332, H16 1.080
C14: H3 1.088, Cl9 1.790, C21 1.523, H22 1.085
C18: H2 1.082, H13 1.080, C19 1.332
C19: H10 1.087, C18 1.332, C21 1.500
C21: H5 1.093, C11 1.529, C14 1.523, C19 1.500

Double bonds: C8=C12, C18=C19

C21 [C@H]: H5, C19, C14 anticlockwise seen from C11

SMILES: C=CCC[C@H](C=C)CCl

Atoms in the order of the SMILES: C12, C8, C7, C11, C21, C19, C18, C14, Cl9

---

{"atoms": ["H", "H", "C", "C", "S", "C", "C", "H", "C", "H", "C", "H", "H", "C", "H", "C", "H", "Cl", "H"],
 "positions": [[-2.128, -2.08, 4.509], [1.294, -2.373, 1.903], [0.277, 2.014, -0.314], [-1.401, -2.004, 3.74], [-1.254, -0.111, 0.454], [1.018, 0.197, -2.549], [0.199, -1.026, 0.734], [-0.98, -0.42, -2.516], [-0.223, 0.211, -2.066], [-1.621, 1.522, -1.152], [-0.697, 1.004, -0.888], [0.949, -0.987, -0.046], [-0.133, 2.457, 0.586], [0.383, -1.799, 1.818], [1.27, -0.43, -3.392], [-0.576, -1.914, 2.861], [1.805, 0.82, -2.146], [0.585, 3.356, -1.455], [1.237, 1.56, -0.08]]}

Bonds of each atom but hydrogen, with their lengths:
C3: C11 1.516, H13 1.084, Cl18 1.788, H19 1.087
C4: H1 1.061, C16 1.209
S5: C7 1.740, C11 1.832
C6: C9 1.332, H15 1.080, H17 1.082
C7: S5 1.740, H12 1.083, C14 1.344
C9: C6 1.332, H8 1.083, C11 1.497
C11: C3 1.516, S5 1.832, C9 1.497, H10 1.092
C14: H2 1.080, C7 1.344, C16 1.422
C16: C4 1.209, C14 1.422
Cl18: C3 1.788

Double bonds: C6=C9, C7=C14
Triple bond: C4#C16

C11 [C@H]: H10, C9, C3 anticlockwise seen from S5
C14=C7 Z: C16 and S5 on the same side

SMILES: C#C/C=C\S[C@H](C=C)CCl

Atoms in the order of the SMILES: C4, C16, C14, C7, S5, C11, C9, C6, C3, Cl18

---

{"atoms": ["H", "H", "O", "H", "H", "N", "N", "C", "C", "C", "O", "C", "H", "C", "C", "C", "H", "C", "N", "N", "H", "H"],
 "positions": [[0.59, -2.104, -3.752], [1.927, -0.067, -1.925], [-1.163, 3.412, 3.084], [2.297, -2.024, -3.302], [0.4, 1.601, -1.01], [1.018, -2.914, -1.883], [0.44, -2.387, -0.919], [-0.882, 1.356, 2.092], [-0.119, -0.246, -0.025], [-1.016, -0.023, 2.199], [-1.73, 1.65, 4.209], [1.283, -1.903, -2.936], [-0.732, -1.898, 1.205], [0.008, 1.144, -0.114], [-0.376, 1.948, 0.948], [-0.635, -0.827, 1.142], [-0.288, 3.022, 0.897], [1.012, -0.568, -2.254], [0.241, -1.033, -1.109], [-1.289, 2.202, 3.211], [0.428, 0.112, -2.867], [-1.414, -0.449, 3.107]]}

Bonds of each atom but hydrogen, with their lengths:
O3: N20 1.223
N6: N7 1.241, C12 1.484
N7: N6 1.241, N19 1.382
C8: C10 1.390, C15 1.384, N20 1.461
C9: C14 1.399, C16 1.402, N19 1.387
C10: C8 1.390, C16 1.382, H22 1.079
O11: N20 1.223
C12: H1 1.089, H4 1.085, N6 1.484, C18 1.523
C14: H5 1.080, C9 1.399, C15 1.386
C15: C8 1.384, C14 1.386, H17 1.079
C16: C9 1.402, C10 1.382, H13 1.077
C18: H2 1.094, C12 1.523, N19 1.457, H21 1.086
N19: N7 1.382, C9 1.387, C18 1.457
N20: O3 1.223, C8 1.461, O11 1.223

Double bonds: N6=N7, O11=N20
Aromatic bonds: C8:C10, C8:C15, C9:C14, C9:C16, C10:C16, C14:C15

SMILES: O=[N+]([O-])c1ccc(N2CCN=N2)cc1

Atoms in the order of the SMILES: O11, N20, O3, C8, C15, C14, C9, N19, C18, C12, N6, N7, C16, C10